Electron affinities of radicals (calculated, gas phase, 298.15 K, from a machine-learned potential, ±1.8 kJ/mol)

| radical | anion | electron affinity (kJ/mol) |
| --- | --- | --- |
| [NH]C=CCC1CC1 | [NH-]C=CCC1CC1 | 119.2 |
| [NH]C=CCC(F)(F)F | [NH-]C=CCC(F)(F)F | 151.9 |
| [NH]C=CCS | [NH-]C=CCS | 152.2 |
| [NH]C=CC[N+](=O)[O-] | [NH-]C=CC[N+](=O)[O-] | 191.5 |
| NC=CC[S] | NC=CC[S-] | 203.7 |